Calculated enthalpies of isomers of C8H11NO3 (isolated molecules, 298.15 K, machine-learned potential, ±0.5 kcal/mol):

isomer	ΔH relative to the lowest isomer listed (kcal/mol)
O=C1[C@H](C2CC2)CC[C@H]1[N+](=O)[O-]	72.4
N[C@](O)(Cc1ccco1)[C@@H]1CO1	28.2
CC#CC/C(=N\CC(=O)O)OC	27.8
COCCC(=O)C(=O)CCC#N	14.5
CC(=O)NCC(=O)/C=C/CC=O	0.0